**Tautomers, computed (gas phase, 298.15 K, machine-learned potential, ±0.6 kcal/mol)**

tautomer A             tautomer B             ΔH (A to B) (kcal/mol)  ΔG (A to B) (kcal/mol)
C=C(O)CC(Br)CCc1cccs1  CC(=O)CC(Br)CCc1cccs1  -11.1                   -11.6
CC(O)=CC(Br)CCc1cccs1  CC(=O)CC(Br)CCc1cccs1  -7.1                    -8.0